**Calculated bonds broken and formed (gas phase, 298.15 K, bond dissociation enthalpies in kJ/mol, ±2 kJ/mol)**

Cc1nccc(C=O)n1 + ClCl → Cc1nc(Cl)cc(C=O)n1 + Cl: ΔH -127.1 kJ/mol
  broken: C-H in Cc1nccc(C=O)n1 446.6, Cl-Cl in ClCl 242.0
  formed: C-Cl in Cc1nc(Cl)cc(C=O)n1 384.6, H-Cl in Cl 431.1